Reaction energies, calculated (gas phase, 298.15 K, ±0.5 to 1.1 kcal/mol)

reaction: reaction enthalpy (kcal/mol)
CCl + Cc1cc([N+](=O)[O-])no1 -> O=[N+]([O-])c1cc(CCl)on1 + C: 2.1
O=[N+]([O-])c1cc(CO)on1 + Cl -> O=[N+]([O-])c1cc(CCl)on1 + O: -3.7
O=[N+]([O-])c1cc(C(Cl)Cl)on1 + Cl -> O=[N+]([O-])c1cc(CCl)on1 + ClCl: 23.2
O=[N+]([O-])c1noc(CCl)c1Cl + Cl -> O=[N+]([O-])c1cc(CCl)on1 + ClCl: 21.8
Nc1cc(CCl)on1 + 2 O -> O=[N+]([O-])c1cc(CCl)on1 + 3 [H][H]: 120.7
O=[N+]([O-])c1noc(CCl)c1[N+](=O)[O-] + O -> O=[N+]([O-])c1cc(CCl)on1 + O[N+](=O)[O-]: 16.9
Cc1ccc(C2=CC(=O)C=CC2(O)C#N)cc1 -> Cc1ccc(C2=CC(=O)C=CC2=O)cc1 + C#N: 5.2
Cc1ccc(C2=CC(O)(C#N)C=CC2=O)cc1 -> Cc1ccc(C2=CC(=O)C=CC2=O)cc1 + C#N: 3.4
Cc1ccc(C2=CC(O)C=CC2=O)cc1 -> Cc1ccc(C2=CC(=O)C=CC2=O)cc1 + [H][H]: 11.7
COC1(O)C=CC(=O)C(c2ccc(C)cc2)=C1 -> Cc1ccc(C2=CC(=O)C=CC2=O)cc1 + CO: 2.9
O=C1C=CC(=O)C(c2ccc(CCl)cc2)=C1 + Cl -> Cc1ccc(C2=CC(=O)C=CC2=O)cc1 + ClCl: 26.8
Cc1ccc(C2CC(=O)C=CC2=O)cc1 -> Cc1ccc(C2=CC(=O)C=CC2=O)cc1 + [H][H]: 21.6
Cc1ccc(C2(Br)C(=O)C=CC(=O)C2Br)cc1 -> Cc1ccc(C2=CC(=O)C=CC2=O)cc1 + BrBr: 14.4
Cc1ccc(C2=CC(=O)C=CC2=NO)cc1 + O -> Cc1ccc(C2=CC(=O)C=CC2=O)cc1 + NO: 14.8
CC + NCc1ccnc(NC=O)c1 -> CC(=O)Nc1cc(CN)ccn1 + C: -8.8
CC(=O)Nc1cc(C)ccn1 + CN -> CC(=O)Nc1cc(CN)ccn1 + C: -3.9
CC(=O)Nc1cc(CN)cc([N+](=O)[O-])n1 + O -> CC(=O)Nc1cc(CN)ccn1 + O[N+](=O)[O-]: 29.2
CC(=O)Nc1cc(CN)c([N+](=O)[O-])cn1 + O -> CC(=O)Nc1cc(CN)ccn1 + O[N+](=O)[O-]: 27.7
CC(=O)Nc1nccc(CN)c1Cl + Cl -> CC(=O)Nc1cc(CN)ccn1 + ClCl: 25.3
CC(=O)O + NCc1ccnc(N)c1 -> CC(=O)Nc1cc(CN)ccn1 + O: -1.8
NCc1ccnc(NC(=O)CCl)c1 + Cl -> CC(=O)Nc1cc(CN)ccn1 + ClCl: 26.3
CC(=O)Nc1cc(C(N)Cl)ccn1 + Cl -> CC(=O)Nc1cc(CN)ccn1 + ClCl: 33.1
CCOc1ccc2ccnc(C(C)(C)C(Cl)NO)c2c1 + Cl -> CCOc1ccc2ccnc(C(C)(C)CNO)c2c1 + ClCl: 31.1
CCOc1ccc2ccnc(C(C)(C)C)c2c1 + CNO -> CCOc1ccc2ccnc(C(C)(C)CNO)c2c1 + C: -4.0
CCOc1ccc2ccnc(C(C)(CCl)CNO)c2c1 + Cl -> CCOc1ccc2ccnc(C(C)(C)CNO)c2c1 + ClCl: 28.5
CCOc1ccc2cc(Cl)nc(C(C)(C)CNO)c2c1 + Cl -> CCOc1ccc2ccnc(C(C)(C)CNO)c2c1 + ClCl: 29.7
CCOc1cc2c(C(C)(C)CNO)nccc2cc1Cl + Cl -> CCOc1ccc2ccnc(C(C)(C)CNO)c2c1 + ClCl: 28.2
CCNO + CCOc1ccc2ccnc(C(C)C)c2c1 -> CCOc1ccc2ccnc(C(C)(C)CNO)c2c1 + C: 0.3
CCOc1cc2c(C(C)(C)CNO)nccc2cc1[N+](=O)[O-] + O -> CCOc1ccc2ccnc(C(C)(C)CNO)c2c1 + O[N+](=O)[O-]: 22.4
CCOc1ccc2ccnc(C(C)(C)CNO)c2c1[N+](=O)[O-] + O -> CCOc1ccc2ccnc(C(C)(C)CNO)c2c1 + O[N+](=O)[O-]: 11.4
O=c1cc(Cc2ccccc2)oc2ccc([N+](=O)[O-])cc12 + O -> O=c1cc(Cc2ccccc2)oc2ccccc12 + O[N+](=O)[O-]: 29.3
O=c1cc(Cc2cccc(Cl)c2)oc2ccccc12 + Cl -> O=c1cc(Cc2ccccc2)oc2ccccc12 + ClCl: 29.1
O=c1cc(C(Cl)c2ccccc2)oc2ccccc12 + Cl -> O=c1cc(Cc2ccccc2)oc2ccccc12 + ClCl: 25.7
O=c1cc(Cc2cccc([N+](=O)[O-])c2)oc2ccccc12 + O -> O=c1cc(Cc2ccccc2)oc2ccccc12 + O[N+](=O)[O-]: 30.1
O=c1cc(Cc2ccc(Cl)cc2)oc2ccccc12 + Cl -> O=c1cc(Cc2ccccc2)oc2ccccc12 + ClCl: 29.1
Cc1cc(=O)c2ccccc2o1 + Cc1ccccc1 -> O=c1cc(Cc2ccccc2)oc2ccccc12 + C: -2.2
O=Cc1cnc(Cl)nn1 + Cl -> O=Cc1cncnn1 + ClCl: 28.0
O=C(O)c1cncnn1 + O -> O=Cc1cncnn1 + OO: 87.0
O=Cc1nncnc1Cl + Cl -> O=Cc1cncnn1 + ClCl: 26.5
O=Cc1cnc([N+](=O)[O-])nn1 + O -> O=Cc1cncnn1 + O[N+](=O)[O-]: 19.5
OCc1cncnn1 -> O=Cc1cncnn1 + [H][H]: 18.8
O=Cc1nncnc1[N+](=O)[O-] + O -> O=Cc1cncnn1 + O[N+](=O)[O-]: 19.1
N#CC(O)c1cncnn1 -> O=Cc1cncnn1 + C#N: 11.2
C=O + Cc1cncnn1 -> O=Cc1cncnn1 + C: -7.6